A distorted molecule: calculated positions (Å) and forces (eV/Å, ±0.009); atoms in the order of the SMILES, hydrogens last

# CC(=O)C[C@@H](O)/C=C/O

Energy above the relaxed shape: 3.554 eV

Positions:
C1 -1.459 2.517 1.316
C2 -1.148 1.155 1.292
O3 -1.057 0.513 2.437
C4 -0.478 0.605 -0.031
C5 0.258 -0.914 0.050
O6 -0.761 -1.737 0.541
C7 0.734 -1.408 -1.121
C8 1.941 -1.547 -1.468
O9 2.542 -2.010 -2.677
H10 -0.580 3.269 1.134
H11 -2.165 2.681 0.447
H12 -1.714 2.781 2.178
H13 -1.296 0.357 -0.850
H14 0.410 1.412 -0.367
H15 0.956 -0.834 0.863
H16 -0.920 -1.331 1.508
H17 0.036 -1.477 -1.986
H18 2.707 -1.527 -0.591
H19 1.861 -2.192 -3.242

Forces:
C1 1.834 2.302 -8.102
C2 4.356 -5.277 3.299
O3 -0.795 1.679 -4.758
C4 1.111 -0.853 -1.612
C5 -3.244 3.847 5.323
O6 -1.248 0.480 3.403
C7 -3.194 -0.186 -5.756
C8 7.403 -1.922 0.646
O9 1.278 1.715 4.269
H10 -1.053 -1.865 -0.273
H11 0.390 0.419 1.244
H12 -3.232 2.162 7.020
H13 1.602 1.219 1.390
H14 -2.740 -1.865 0.593
H15 1.112 0.207 -0.018
H16 0.156 -1.382 -2.954
H17 -0.127 -0.135 0.819
H18 -0.881 0.217 -2.060
H19 -2.727 -0.762 -2.475